(RbCl)9 clusters by shape (±0.4 kcal/mol), calculated

| shape | neighbours per atom | length × width × height (Å) | energy above the lowest of the shapes tried (kcal/mol) |
| --- | --- | --- | --- |
| block of 2 × 3 × 3 atoms | 3.7 | 6.4 × 6.4 × 3.3 | 0.0 |
| stack of 3 rings of 6 atoms | 3.3 | 6.4 × 6.3 × 5.6 | 9.9 |

Lowest (Å):
atom,x,y,z
Rb,0.112,0.185,0.160
Cl,-0.008,0.086,3.270
Rb,0.108,0.179,6.381
Cl,0.002,3.296,0.062
Rb,0.015,3.305,3.280
Cl,0.007,3.290,6.500
Rb,0.110,6.406,0.168
Cl,0.008,6.525,3.279
Rb,0.109,6.401,6.390
Cl,3.150,0.160,0.135
Rb,3.248,0.088,3.269
Cl,3.145,0.154,6.402
Rb,3.256,3.295,0.062
Cl,3.228,3.293,3.268
Rb,3.263,3.288,6.473
Cl,3.147,6.429,0.142
Rb,3.264,6.499,3.276
Cl,3.146,6.422,6.410